Enthalpies of isomers of C14H22F4N4O, computed (gas phase, 298.15 K, from a machine-learned potential, ±0.3 kcal/mol):

isomer                                                      ΔH relative to the lowest isomer listed (kcal/mol)
CC[C@@H](F)N(C)[C@@H]1[C@H](C(F)(F)F)Cc2noc(NC)c2[C@@H]1CN  0.0
CC[C@@H](F)N(C)[C@H]1[C@@H](CN)c2c(noc2NC)C[C@@H]1C(F)(F)F  1.7
CC[C@@H](F)N(C)[C@@H]1[C@H](CN)c2c(noc2NC)C[C@@H]1C(F)(F)F  3.4
CC[C@@H](F)N(C)[C@H]1[C@H](C(F)(F)F)Cc2noc(NC)c2[C@@H]1CN   4.7